Distorted molecules, calculated positions (pm) and forces (nN, ±0.014). Atoms in the order of the SMILES, hydrogens last

# O[C@H]1C[C@H]1CCl

Energy above the relaxed shape: 164 zJ

| atom | x (pm) | y (pm) | z (pm) | Fx (nN) | Fy (nN) | Fz (nN) |
| --- | --- | --- | --- | --- | --- | --- |
| O1 | 183.2 | 9.1 | -16.7 | -0.039 | -0.064 | -0.034 |
| C2 | 78.6 | 54.2 | 63.8 | -0.104 | -0.059 | 0.368 |
| C3 | -22.5 | 140.4 | -3.5 | -0.243 | -0.016 | 0.171 |
| C4 | -59.2 | -0.2 | 39.3 | -3.782 | -0.435 | 5.140 |
| C5 | -75.9 | -103.9 | -66.4 | -0.343 | -0.200 | 0.449 |
| Cl6 | -18.3 | -263.9 | -6.7 | 0.010 | 0.026 | -0.046 |
| H7 | 199.8 | -83.0 | 5.6 | 0.023 | -0.003 | 0.021 |
| H8 | 105.6 | 77.6 | 166.0 | 0.011 | 0.008 | -0.040 |
| H9 | -7.1 | 156.6 | -109.2 | -0.058 | -0.024 | -0.037 |
| H10 | -65.0 | 223.4 | 50.8 | 0.052 | 0.007 | -0.006 |
| H11 | -142.6 | -14.1 | 151.5 | 4.416 | 0.655 | -5.992 |
| H12 | -16.2 | -81.5 | -154.1 | 0.061 | 0.095 | 0.024 |
| H13 | -179.7 | -117.9 | -94.7 | 0.001 | 0.010 | -0.020 |

# CN(C)[C@H]1C(=O)N[C@H]1c1ccncc1

Energy above the relaxed shape: 25 zJ

| atom | x (pm) | y (pm) | z (pm) | Fx (nN) | Fy (nN) | Fz (nN) |
| --- | --- | --- | --- | --- | --- | --- |
| C1 | 68.1 | -76.0 | -277.8 | -0.006 | -0.014 | 0.034 |
| N2 | 11.9 | -31.0 | -150.7 | -0.013 | -0.004 | -0.024 |
| C3 | -116.0 | 34.2 | -173.8 | -0.015 | -0.013 | 0.013 |
| C4 | -4.6 | -142.3 | -61.2 | 0.034 | -0.003 | 0.025 |
| C5 | 125.2 | -214.0 | -17.8 | -0.029 | 0.006 | 0.037 |
| O6 | 214.8 | -271.9 | -73.2 | 0.015 | -0.010 | -0.014 |
| N7 | 99.3 | -187.7 | 113.5 | 0.050 | -0.003 | -0.014 |
| C8 | -22.9 | -110.6 | 91.9 | 0.005 | 0.051 | 0.025 |
| C9 | -16.7 | 32.5 | 136.4 | -0.139 | 0.084 | 0.073 |
| C10 | -125.4 | 90.9 | 200.5 | 0.043 | -0.072 | -0.027 |
| C11 | -117.6 | 224.1 | 239.5 | 0.008 | 0.039 | 0.005 |
| N12 | -10.6 | 301.0 | 218.9 | 0.029 | -0.005 | -0.021 |
| C13 | 93.5 | 243.8 | 157.6 | -0.137 | 0.051 | 0.087 |
| C14 | 95.8 | 111.7 | 115.1 | -4.944 | 2.198 | 2.771 |
| H15 | 162.9 | -126.2 | -260.9 | 0.002 | 0.002 | -0.005 |
| H16 | 0.5 | -145.6 | -329.8 | 0.009 | 0.007 | -0.003 |
| H17 | 84.0 | 10.7 | -341.6 | -0.004 | 0.009 | -0.003 |
| H18 | -188.9 | -34.2 | -219.9 | 0.013 | 0.010 | 0.000 |
| H19 | -157.2 | 70.9 | -80.0 | -0.001 | 0.001 | 0.015 |
| H20 | -101.5 | 119.2 | -240.1 | 0.010 | 0.012 | -0.020 |
| H21 | -80.2 | -214.4 | -96.0 | -0.016 | -0.008 | -0.010 |
| H22 | 150.2 | -210.4 | 197.4 | -0.013 | 0.001 | -0.022 |
| H23 | -111.3 | -158.6 | 134.1 | -0.009 | -0.001 | -0.009 |
| H24 | -215.0 | 33.7 | 220.6 | -0.016 | 0.001 | -0.002 |
| H25 | -201.2 | 271.1 | 289.8 | 0.011 | -0.004 | -0.008 |
| H26 | 179.7 | 307.4 | 141.5 | 0.000 | -0.005 | 0.000 |
| H27 | 176.1 | 75.0 | 69.6 | 5.115 | -2.327 | -2.904 |

# CN(C)/N=C\C=C\c1ccco1

Energy above the relaxed shape: 66 zJ

| atom | x (pm) | y (pm) | z (pm) | Fx (nN) | Fy (nN) | Fz (nN) |
| --- | --- | --- | --- | --- | --- | --- |
| C1 | 129.9 | 102.9 | -226.3 | 0.051 | -1.142 | -0.440 |
| N2 | 224.0 | 65.5 | -120.4 | -3.753 | 1.040 | 2.575 |
| C3 | 358.2 | 76.9 | -159.9 | 1.472 | -0.623 | -1.939 |
| N4 | 205.4 | 164.7 | -13.2 | -0.408 | -1.021 | 0.012 |
| C5 | 103.0 | 142.1 | 62.6 | 1.563 | 2.621 | 1.281 |
| C6 | 11.1 | 33.8 | 56.7 | -2.037 | -1.062 | 0.395 |
| C7 | -99.1 | 33.1 | 135.9 | -0.707 | 0.235 | 1.232 |
| C8 | -199.3 | -74.1 | 139.9 | 0.551 | 1.843 | 1.374 |
| C9 | -311.0 | -88.6 | 220.1 | 1.449 | -3.364 | -3.666 |
| C10 | -369.8 | -216.8 | 177.1 | 1.438 | 3.326 | 0.979 |
| C11 | -290.3 | -262.7 | 79.8 | 1.821 | -1.590 | -1.796 |
| O12 | -181.5 | -179.0 | 56.9 | -2.137 | -1.037 | 0.181 |
| H13 | 148.2 | 36.3 | -310.7 | -0.276 | -0.315 | 0.092 |
| H14 | 153.2 | 201.6 | -263.6 | -0.385 | 1.035 | 0.065 |
| H15 | 23.4 | 93.1 | -194.6 | 1.572 | 0.288 | -0.278 |
| H16 | 423.6 | 53.0 | -79.6 | 0.653 | -0.299 | 1.265 |
| H17 | 384.3 | 175.6 | -195.1 | 0.163 | 0.819 | -0.499 |
| H18 | 376.6 | 2.8 | -237.9 | 0.069 | 0.222 | -0.199 |
| H19 | 87.9 | 217.6 | 146.7 | 0.355 | -1.514 | -1.978 |
| H20 | 28.1 | -47.6 | -12.8 | 0.122 | 0.126 | 0.143 |
| H21 | -118.4 | 116.2 | 209.5 | 0.484 | -1.437 | -1.516 |
| H22 | -342.7 | -22.5 | 293.8 | -0.821 | 1.394 | 1.556 |
| H23 | -457.7 | -259.3 | 216.1 | -1.199 | -0.859 | 0.352 |
| H24 | -290.9 | -354.8 | 19.3 | -0.036 | 1.313 | 0.806 |

# C=C/C=C\[C@H](C=O)CC

Energy above the relaxed shape: 56 zJ

| atom | x (pm) | y (pm) | z (pm) | Fx (nN) | Fy (nN) | Fz (nN) |
| --- | --- | --- | --- | --- | --- | --- |
| C1 | 313.3 | 95.4 | 143.5 | -2.345 | 0.115 | -0.672 |
| C2 | 202.6 | 68.5 | 70.3 | -0.232 | 1.363 | 3.169 |
| C3 | 67.0 | 102.5 | 119.7 | 1.588 | -2.257 | -4.189 |
| C4 | -46.0 | 76.3 | 51.1 | -1.617 | 1.811 | 3.613 |
| C5 | -66.5 | 13.6 | -79.9 | 2.561 | 0.645 | -2.645 |
| C6 | -112.3 | 123.1 | -177.1 | -2.291 | -0.346 | 0.016 |
| O7 | -220.3 | 122.6 | -234.2 | 1.846 | -0.052 | 0.706 |
| C8 | -157.6 | -103.8 | -76.0 | -2.708 | -1.194 | -3.711 |
| C9 | -106.2 | -218.8 | 3.2 | 3.073 | -1.167 | 0.212 |
| H10 | 408.4 | 69.8 | 105.1 | 1.354 | -0.267 | -0.177 |
| H11 | 305.1 | 146.3 | 238.5 | 0.178 | -0.061 | 0.029 |
| H12 | 213.4 | 18.9 | -22.0 | 0.049 | -0.712 | -1.552 |
| H13 | 62.8 | 143.7 | 214.9 | -0.319 | 1.303 | 2.412 |
| H14 | -139.5 | 108.6 | 105.5 | 1.289 | -0.767 | -1.268 |
| H15 | 33.1 | -17.6 | -122.6 | -1.114 | 0.255 | 0.691 |
| H16 | -44.3 | 209.2 | -186.6 | 0.201 | -0.091 | -0.115 |
| H17 | -255.6 | -72.1 | -39.9 | -0.009 | 0.088 | 0.202 |
| H18 | -179.6 | -138.2 | -184.4 | 0.677 | 0.951 | 2.559 |
| H19 | -9.4 | -257.5 | -41.4 | -1.494 | 0.775 | 0.853 |
| H20 | -171.8 | -303.8 | 6.8 | -0.793 | -0.308 | -0.144 |
| H21 | -85.0 | -189.1 | 106.0 | 0.101 | -0.084 | 0.009 |

# c1ccc(O[C@H]2O[C@@H]2c2ccco2)cc1

Energy above the relaxed shape: 70 zJ

| atom | x (pm) | y (pm) | z (pm) | Fx (nN) | Fy (nN) | Fz (nN) |
| --- | --- | --- | --- | --- | --- | --- |
| C1 | -202.7 | -380.1 | -161.9 | 1.517 | 0.471 | 1.595 |
| C2 | -243.3 | -247.1 | -143.2 | -0.987 | -4.145 | -1.675 |
| C3 | -168.0 | -158.4 | -76.0 | 3.710 | 3.776 | 2.448 |
| C4 | -41.3 | -194.7 | -23.8 | -1.860 | -2.273 | -1.379 |
| O5 | 39.4 | -109.4 | 44.4 | 0.431 | -1.233 | 0.250 |
| C6 | 17.1 | 22.7 | 23.6 | 1.774 | 1.278 | 1.514 |
| O7 | -75.4 | 86.2 | 104.6 | -1.698 | 0.265 | 0.396 |
| C8 | 63.0 | 113.3 | 130.0 | 0.745 | -0.661 | 1.141 |
| C9 | 109.2 | 250.5 | 107.2 | -0.504 | -1.661 | -1.145 |
| C10 | 180.3 | 335.3 | 183.6 | 0.109 | 0.284 | 0.167 |
| C11 | 199.4 | 450.8 | 105.9 | -0.713 | 1.748 | -3.651 |
| C12 | 137.8 | 427.5 | -18.1 | 1.602 | -0.498 | 4.366 |
| O13 | 84.2 | 302.7 | -16.1 | -0.177 | 0.320 | 0.044 |
| C14 | 1.3 | -329.1 | -39.9 | 2.171 | 3.777 | 2.254 |
| C15 | -77.9 | -416.6 | -103.8 | -2.649 | -4.385 | -2.964 |
| H16 | -266.2 | -454.0 | -211.0 | 0.469 | 0.551 | 0.193 |
| H17 | -338.0 | -221.0 | -181.4 | -1.377 | 0.860 | -0.547 |
| H18 | -198.5 | -53.5 | -62.7 | -0.180 | -1.052 | -0.125 |
| H19 | 23.3 | 54.4 | -77.2 | -0.369 | 0.349 | -1.593 |
| H20 | 101.9 | 66.4 | 222.9 | -0.520 | 0.543 | -1.200 |
| H21 | 215.4 | 317.9 | 282.4 | 0.126 | -0.207 | 0.718 |
| H22 | 250.4 | 543.2 | 131.2 | -0.193 | -0.534 | 0.086 |
| H23 | 125.2 | 485.9 | -105.4 | -0.150 | 0.384 | -0.849 |
| H24 | 98.6 | -358.1 | 1.2 | -0.696 | 0.160 | -0.254 |
| H25 | -43.6 | -523.0 | -114.9 | -0.581 | 1.886 | 0.210 |

# COC/C(O)=C/Oc1ccccc1

Energy above the relaxed shape: 1294 zJ

| atom | x (pm) | y (pm) | z (pm) | Fx (nN) | Fy (nN) | Fz (nN) |
| --- | --- | --- | --- | --- | --- | --- |
| C1 | -216.3 | -15.2 | 401.2 | 19.377 | 3.367 | 4.062 |
| O2 | -142.0 | -0.2 | 277.4 | 3.600 | 1.843 | 0.975 |
| C3 | 7.4 | 32.0 | 296.4 | -6.613 | -8.374 | 7.405 |
| C4 | 54.4 | 46.9 | 170.4 | 11.917 | 3.322 | -4.970 |
| O5 | 199.2 | 73.9 | 186.9 | 1.859 | -0.524 | -3.704 |
| C6 | 13.8 | 68.9 | 49.6 | -15.118 | -4.125 | 2.624 |
| O7 | 80.6 | 87.9 | -53.9 | 7.511 | 5.078 | -6.452 |
| C8 | 60.2 | 36.1 | -183.2 | -1.929 | -2.395 | 8.390 |
| C9 | 118.7 | 95.5 | -287.3 | -2.039 | -7.132 | -6.682 |
| C10 | 103.1 | 11.1 | -416.7 | 9.959 | 20.627 | 8.514 |
| C11 | 35.0 | -87.7 | -404.9 | -8.630 | -15.775 | -15.642 |
| C12 | -17.9 | -153.2 | -310.8 | -7.559 | -3.473 | 19.635 |
| C13 | -7.9 | -84.1 | -168.9 | 3.480 | 2.104 | -20.559 |
| H14 | -301.3 | -24.0 | 371.1 | -16.077 | -1.900 | -4.344 |
| H15 | -167.5 | -103.0 | 444.0 | -1.317 | -0.066 | 1.174 |
| H16 | -195.5 | 76.9 | 464.5 | -1.073 | -1.879 | -0.750 |
| H17 | 29.6 | 107.9 | 365.6 | -0.512 | 2.547 | 0.969 |
| H18 | 63.6 | -62.6 | 354.2 | -2.323 | 2.959 | -2.602 |
| H19 | 254.3 | 81.9 | 95.6 | -4.295 | -0.619 | 4.811 |
| H20 | -108.4 | 48.7 | 40.1 | 4.854 | 1.139 | -0.123 |
| H21 | 176.9 | 177.3 | -277.5 | 2.514 | 4.132 | 0.176 |
| H22 | 126.1 | 68.7 | -497.4 | 1.390 | 0.885 | -4.014 |
| H23 | 6.5 | -140.5 | -510.2 | 1.281 | 1.766 | 3.074 |
| H24 | -94.9 | -237.7 | -299.2 | 2.812 | 1.688 | -2.143 |
| H25 | -29.5 | -131.2 | -90.5 | -3.072 | -5.199 | 10.176 |